Conformers, calculated (isolated molecules, atoms numbered as in the SMILES, hydrogens last, ±0.004 eV):

**OCc1ccc(CO)nn1**

conformer,shape,energy above the lowest (eV)
1,H11-O1-C2-C3 0°; O1-C2-C3-C4 180°; C5-C6-C7-O8 -180°; C6-C7-O8-H18 0°; hydrogen bond O1-H···N10 1.99 Å; hydrogen bond O8-H···N9 1.99 Å,0.000
2,H11-O1-C2-C3 0°; O1-C2-C3-C4 -180°; C5-C6-C7-O8 -1°; C6-C7-O8-H18 180°; hydrogen bond O1-H···N10 1.98 Å,0.059
3,H11-O1-C2-C3 -1°; O1-C2-C3-C4 -179°; C5-C6-C7-O8 73°; C6-C7-O8-H18 67°; hydrogen bond O1-H···N10 1.98 Å,0.069

**COC(=O)[C@@H]1c2ccnc(OC)c2CC[C@@H]1C(=O)Nc1cnns1**

conformer,shape,energy above the lowest (eV)
1,C1-O2-C3-O4 -2°; O2-C3-C5-C6 -81°; N9-C10-O11-C12 0°; C15-C16-C17-O18 129°; C16-C17-N19-C20 -179°; hydrogen bond N19-H···O4 2.01 Å,0.000
2,C1-O2-C3-O4 -2°; O2-C3-C5-C6 -83°; N9-C10-O11-C12 -2°; C15-C16-C17-O18 12°; C16-C17-N19-C20 179°; hydrogen bond N19-H···O4 1.78 Å,0.048
3,C1-O2-C3-O4 -3°; O2-C3-C5-C6 106°; N9-C10-O11-C12 0°; C15-C16-C17-O18 -168°; C16-C17-N19-C20 -178°,0.097
4,C1-O2-C3-O4 -4°; O2-C3-C5-C6 48°; N9-C10-O11-C12 -1°; C15-C16-C17-O18 -28°; C16-C17-N19-C20 174°,0.130
5,C1-O2-C3-O4 -6°; O2-C3-C5-C6 69°; N9-C10-O11-C12 0°; C15-C16-C17-O18 -88°; C16-C17-N19-C20 -176°,0.146

**CC(=O)N/C=C/[C@@H]1C[C@H]1OC(C)=O**

conformer,shape,energy above the lowest (eV)
1,C1-C2-N4-C5 178°; C2-N4-C5-C6 -179°; C5-C6-C7-C8 -24°; C8-C9-O10-C11 155°; C9-O10-C11-C12 -178°,0.000
2,C1-C2-N4-C5 -177°; C2-N4-C5-C6 180°; C5-C6-C7-C8 -24°; C8-C9-O10-C11 154°; C9-O10-C11-C12 180°,0.000
3,C1-C2-N4-C5 0°; C2-N4-C5-C6 180°; C5-C6-C7-C8 113°; C8-C9-O10-C11 161°; C9-O10-C11-C12 -178°,0.025
4,C1-C2-N4-C5 177°; C2-N4-C5-C6 -178°; C5-C6-C7-C8 -22°; C8-C9-O10-C11 -90°; C9-O10-C11-C12 -180°,0.038
5,C1-C2-N4-C5 177°; C2-N4-C5-C6 2°; C5-C6-C7-C8 113°; C8-C9-O10-C11 161°; C9-O10-C11-C12 -179°,0.064